## Tautomers, computed (isolated molecules, 298.15 K, ±0.014 eV)

{"tautomer_a": "N=C(O)C1C2CC21", "tautomer_b": "NC(=O)C1C2CC21", "delta_h_a_to_b_ev": -0.533, "delta_g_a_to_b_ev": -0.571, "b_at_equilibrium": ">99"}
{"tautomer_a": "NC(O)=C1C2CC12", "tautomer_b": "NC(=O)C1C2CC21", "delta_h_a_to_b_ev": -1.533, "delta_g_a_to_b_ev": -1.536, "b_at_equilibrium": ">99"}